Calculated bond strengths (isolated molecules, 298.15 K, some bonds left out, ±2 kJ/mol)

O=C(O)c1cncnn1

bond	radicals formed	bond dissociation enthalpy (kJ/mol)
O-H	[O]C(=O)c1cncnn1 + hydrogen atom, [H]	475.7
C-O	O=[C]c1cncnn1 + hydroxyl radical, [OH]	470.0
C-H	O=C(O)c1cn[c]nn1 + hydrogen atom, [H]	466.1
C-H	O=C(O)c1[c]ncnn1 + hydrogen atom, [H]	454.1
C-C	O=[C]O + [c]1cncnn1	422.6

O=C(O)c1cnn[nH]1

bond	radicals formed	bond dissociation enthalpy (kJ/mol)
C-H	O=C(O)c1[c]nn[nH]1 + hydrogen atom, [H]	504.4
C-C	O=[C]O + [c]1cnn[nH]1	477.9
O-H	[O]C(=O)c1cnn[nH]1 + hydrogen atom, [H]	471.7
C-O	O=[C]c1cnn[nH]1 + hydroxyl radical, [OH]	464.4

O=C(O)c1cnncc1CCOC(F)(F)F

bond	radicals formed	bond dissociation enthalpy (kJ/mol)
C-F	O=C(O)c1cnncc1CCO[C](F)F + fluorine atom, [F]	537.1
O-H	[O]C(=O)c1cnncc1CCOC(F)(F)F + hydrogen atom, [H]	465.5
C-O	O=[C]c1cnncc1CCOC(F)(F)F + hydroxyl radical, [OH]	460.5
C-H	O=C(O)c1[c]nncc1CCOC(F)(F)F + hydrogen atom, [H]	458.6
C-H	O=C(O)c1cnn[c]c1CCOC(F)(F)F + hydrogen atom, [H]	458.5
C-O	[O]CCc1cnncc1C(=O)O + F[C](F)F	438.5
C-C	O=C(O)c1[c]cnnc1 + [CH2]COC(F)(F)F	435.7
C-C	O=[C]O + FC(F)(F)OCCc1[c]cnnc1	430.7
C-O	[CH2]Cc1cnncc1C(=O)O + [O]C(F)(F)F	417.1
C-H	O=C(O)c1cnncc1C[CH]OC(F)(F)F + hydrogen atom, [H]	415.2
C-H	O=C(O)c1cnncc1[CH]COC(F)(F)F + hydrogen atom, [H]	382.3
C-C	[CH2]c1cnncc1C(=O)O + [CH2]OC(F)(F)F	330.6

O=C(O)c1cnncn1

bond	radicals formed	bond dissociation enthalpy (kJ/mol)
O-H	[O]C(=O)c1cnncn1 + hydrogen atom, [H]	473.5
C-O	O=[C]c1cnncn1 + hydroxyl radical, [OH]	468.4
C-H	O=C(O)c1[c]nncn1 + hydrogen atom, [H]	467.9
C-H	O=C(O)c1cnn[c]n1 + hydrogen atom, [H]	466.6
C-C	O=[C]O + [c]1cnncn1	403.1

O=C(O)c1cnsc1

bond	radicals formed	bond dissociation enthalpy (kJ/mol)
C-H	O=C(O)c1[c]snc1 + hydrogen atom, [H]	497.2
C-H	O=C(O)c1[c]nsc1 + hydrogen atom, [H]	469.3
O-H	[O]C(=O)c1cnsc1 + hydrogen atom, [H]	463.1
C-O	O=[C]c1cnsc1 + hydroxyl radical, [OH]	459.7
C-C	O=[C]O + [c]1cnsc1	458.7

O=C(O)c1conn1

bond	radicals formed	bond dissociation enthalpy (kJ/mol)
C-C	O=[C]O + [c]1conn1	471.5
O-H	[O]C(=O)c1conn1 + hydrogen atom, [H]	468.1
C-O	O=[C]c1conn1 + hydroxyl radical, [OH]	458.9

O=C(O)c1n[nH]cc1C=C(C=NO)Sc1cccc(S)c1

bond	radicals formed	bond dissociation enthalpy (kJ/mol)
C-C	O=C(O)c1[c]c[nH]n1 + [CH]=C(C=NO)Sc1cccc(S)c1	540.9
C-H	O=C(O)c1n[nH][c]c1C=C(C=NO)Sc1cccc(S)c1 + hydrogen atom, [H]	482.3
C-H	O=C(O)c1n[nH]cc1C=C(C=NO)Sc1cc[c]c(S)c1 + hydrogen atom, [H]	476.7
C-H	O=C(O)c1n[nH]cc1C=C(C=NO)Sc1[c]ccc(S)c1 + hydrogen atom, [H]	476.2
C-H	O=C(O)c1n[nH]cc1C=C(C=NO)Sc1[c]c(S)ccc1 + hydrogen atom, [H]	473.0
C-H	O=C(O)c1n[nH]cc1C=C(C=NO)Sc1c[c]cc(S)c1 + hydrogen atom, [H]	471.0
C-C	O=[C]O + ON=CC(=Cc1[c]n[nH]c1)Sc1cccc(S)c1	468.9
O-H	[O]C(=O)c1n[nH]cc1C=C(C=NO)Sc1cccc(S)c1 + hydrogen atom, [H]	466.6
C-O	O=[C]c1n[nH]cc1C=C(C=NO)Sc1cccc(S)c1 + hydroxyl radical, [OH]	462.6
C-C	O=C(O)c1n[nH]cc1C=[C]Sc1cccc(S)c1 + [CH]=NO	435.0
C-H	O=C(O)c1n[nH]cc1[C]=C(C=NO)Sc1cccc(S)c1 + hydrogen atom, [H]	432.9
C-H	O=C(O)c1n[nH]cc1C=C([C]=NO)Sc1cccc(S)c1 + hydrogen atom, [H]	426.5
N-H	O=C(O)C1=N[N]C=C1C=C(C=NO)Sc1cccc(S)c1 + hydrogen atom, [H]	408.5
C-S	O=C(O)c1n[nH]cc1C=C(C=NO)Sc1c[c]ccc1 + sulfanyl radical, [SH]	371.0
O-H	[O]N=CC(=Cc1c[nH]nc1C(=O)O)Sc1cccc(S)c1 + hydrogen atom, [H]	350.8
S-H	O=C(O)c1n[nH]cc1C=C(C=NO)Sc1cccc([S])c1 + hydrogen atom, [H]	343.2
C-S	O=C(O)c1n[nH]cc1C=C([S])C=NO + Sc1c[c]ccc1	338.9
C-S	O=C(O)c1n[nH]cc1C=[C]C=NO + [S]c1cccc(S)c1	304.7
N-O	[N]=CC(=Cc1c[nH]nc1C(=O)O)Sc1cccc(S)c1 + hydroxyl radical, [OH]	264.5

O=C(O)c1nc(O)n[nH]1

bond	radicals formed	bond dissociation enthalpy (kJ/mol)
C-O	O=C(O)c1n[c]n[nH]1 + hydroxyl radical, [OH]	507.1
O-H	[O]C(=O)c1nc(O)n[nH]1 + hydrogen atom, [H]	475.6
C-O	O=[C]c1nc(O)n[nH]1 + hydroxyl radical, [OH]	468.5
C-C	O=[C]O + Oc1n[c][nH]n1	464.7
N-H	O=C(O)C1=NC(O)=N[N]1 + hydrogen atom, [H]	438.5
O-H	[O]c1n[nH]c(C(=O)O)n1 + hydrogen atom, [H]	386.5